# Conformers, calculated (isolated molecules, atoms numbered as in the SMILES, hydrogens last, machine-learned potential, ±0.1 kcal/mol)

## OCc1cnsc1

{"conformer": "1", "shape": "H8-O1-C2-C3 -55°; O1-C2-C3-C4 -61°", "relative_energy_kcal_per_mol": 0.00}
{"conformer": "2", "shape": "H8-O1-C2-C3 -180°; O1-C2-C3-C4 -180°", "relative_energy_kcal_per_mol": 0.44}

12
OCc1cnsc1 conformer 1, 0.00 kcal/mol
O 0.163 0.303 2.158
C -0.027 0.990 0.930
C -0.000 0.065 -0.247
C 1.111 -0.745 -0.610
N 0.963 -1.525 -1.660
S -0.551 -1.316 -2.271
C -1.033 -0.166 -1.119
H -0.497 -0.391 2.213
H -0.962 1.556 0.934
H 0.793 1.704 0.871
H 2.053 -0.760 -0.078
H -2.012 0.285 -1.121

12
OCc1cnsc1 conformer 2, 0.44 kcal/mol
O 1.904 -0.884 0.020
C 0.694 -0.728 0.741
C -0.222 0.139 -0.062
C -1.528 0.526 0.336
N -2.202 1.294 -0.498
S -1.269 1.582 -1.821
C 0.064 0.675 -1.288
H 2.489 -1.443 0.533
H 0.220 -1.697 0.917
H 0.879 -0.264 1.714
H -2.001 0.240 1.266
H 0.971 0.561 -1.856

## CC(=O)N[C@H](C)c1ccccc1

{"conformer": "1", "shape": "C1-C2-N4-C5 -175°; C2-N4-C5-C6 -77°; N4-C5-C7-C8 -116°", "relative_energy_kcal_per_mol": 0.00}
{"conformer": "2", "shape": "C1-C2-N4-C5 -173°; C2-N4-C5-C6 -146°; N4-C5-C7-C8 -85°", "relative_energy_kcal_per_mol": 0.27}
{"conformer": "3", "shape": "C1-C2-N4-C5 10°; C2-N4-C5-C6 -169°; N4-C5-C7-C8 -154°", "relative_energy_kcal_per_mol": 1.48}
{"conformer": "4", "shape": "C1-C2-N4-C5 174°; C2-N4-C5-C6 54°; N4-C5-C7-C8 -106°", "relative_energy_kcal_per_mol": 2.23}
{"conformer": "5", "shape": "C1-C2-N4-C5 -11°; C2-N4-C5-C6 -87°; N4-C5-C7-C8 -53°", "relative_energy_kcal_per_mol": 3.31}